Tautomeric equilibria, computed (gas phase, 298.15 K, ±0.016 to 0.04 eV)

tautomer A: tautomer B, ΔH (A to B) (eV), ΔG (A to B) (eV), B at equilibrium (%)
NCCC#CC=C(N)O: NCCC#CCC(N)=O, -0.687, -0.711, >99
N=C(O)CC#CCCN: NCCC#CCC(N)=O, -0.586, -0.569, >99
N#CCC(O)=NCCl: N#CCC(=O)NCCl, -0.646, -0.658, >99
N#CC=C(O)NCCl: N#CCC(=O)NCCl, -0.598, -0.618, >99
N=c1ccc2ccc[nH]c-2c1: Nc1ccc2cccnc2c1, -1.067, -1.063, >99
CSC1=C(O)OC(Cl)C1: CSC1CC(Cl)OC1=O, -0.916, -0.887, >99
CCC[Si](C)(C)COC1=NNC(C(=O)C(=NC)SCB(O)O)O1: CCC[Si](C)(C)COc1nnc(C(O)=C(NC)SCB(O)O)o1, -0.810, -0.770, >99
CCC[Si](C)(C)COC1=NNC(=C(O)C(=NC)SCB(O)O)O1: CCC[Si](C)(C)COc1nnc(C(O)=C(NC)SCB(O)O)o1, -0.793, -0.763, >99
CCC[Si](C)(C)COc1nnc(C(=O)C(NC)SCB(O)O)o1: CCC[Si](C)(C)COc1nnc(C(O)=C(NC)SCB(O)O)o1, -0.082, -0.098, 98
COC(O)=CSCC=O: COC(=O)CSCC=O, -0.829, -0.871, >99
COC(=O)CSC=CO: COC(=O)CSCC=O, -0.229, -0.232, >99
COC(O)=CSC=CO: COC(=O)CSCC=O, -1.164, -1.161, >99
c1nc2nc[nH]nc-2n1: c1nnc2nc[nH]c2n1, -0.238, -0.243, >99
c1nnc2[nH]cnc2n1: c1nnc2nc[nH]c2n1, 0.002, 0.002, 48
c1n[nH]c2ncnc-2n1: c1nnc2nc[nH]c2n1, -0.228, -0.233, >99
c1nc2nnc[nH]c-2n1: c1nnc2nc[nH]c2n1, -0.488, -0.487, >99
CN(CS)C(O)=CS(C)(=O)=O: CN(CS)C(=O)CS(C)(=O)=O, -0.531, -0.549, >99